Computed electron affinities of radicals (gas phase, 298.15 K, from a machine-learned potential, ±0.6 kcal/mol)

radical	anion	electron affinity (kcal/mol)
[NH]CCCOC(F)(F)F	[NH-]CCCOC(F)(F)F	26.5
CC1CCN([S])C1	CC1CCN([S-])C1	28.3
CCc1c(B(O)O)c(F)c2cnccc2c1C[NH]	CCc1c(B(O)O)c(F)c2cnccc2c1C[NH-]	32.6
CP(C)C1[N]C1c1ccccc1	CP(C)C1[N-]C1c1ccccc1	37.4
O=C([N]c1ccccn1)c1cccc(OC(=O)c2ccccn2)c1	O=C([N-]c1ccccn1)c1cccc(OC(=O)c2ccccn2)c1	74.0
O=C([N]c1cncnc1)Nc1cnc2c(n1)CC2	O=C([N-]c1cncnc1)Nc1cnc2c(n1)CC2	80.3
O=C([N]c1cnc2c(n1)CC2)Nc1cncnc1	O=C([N-]c1cnc2c(n1)CC2)Nc1cncnc1	81.0
C#Cc1cc([O])nc(C(C)(C)C)n1	C#Cc1cc([O-])nc(C(C)(C)C)n1	83.6
[C]#Cc1cc(O)nc(C(C)(C)C)n1	[C-]#Cc1cc(O)nc(C(C)(C)C)n1	85.3
CCc1c(B([O])O)c(F)c2cnccc2c1CN	CCc1c(B([O-])O)c(F)c2cnccc2c1CN	85.8